# Isomers (calculated, gas phase, 298.15 K)

## C13H16ClNO (±1.1 kJ/mol)

isomer,relative enthalpy (kJ/mol)
C=CO[C@@H](/C=C/c1ccc(Cl)cc1)N(C)C,0
C=CO[C@@H](/C=C\c1ccc(Cl)cc1)N(C)C,4

## C16H21N5O (±1.3 kJ/mol)

isomer,relative enthalpy (kJ/mol)
C=CO/N=C(\N)c1cnc(C(=C)N)c2c(C(C)(C)C)c[nH]c12,0
C=CO/N=C(/N)c1cnc(C(=C)N)c2c(C(C)(C)C)c[nH]c12,27

## C4H5NO2S (±0.8 kJ/mol)

isomer,relative enthalpy (kJ/mol)
C=C(S)/C=C/[N+](=O)[O-],0
C=C(S)/C=C\[N+](=O)[O-],26

## C5H10FNO2S (±1.9 kJ/mol)

isomer,relative enthalpy (kJ/mol)
NC[C@@H]1CS[C@@H](O)O[C@@H]1F,0
CS(=O)(=O)[C@@H]1CCN(F)C1,190

## C13H24BBrNO4P (±1.3 kJ/mol)

isomer,relative enthalpy (kJ/mol)
CC#C[C@@]1(Br)[C@H](CO)[C@@](B(O)O)(P(C)C)CCN1CCO,0
CC#C[C@@]1(Br)[C@@H](CO)[C@](B(O)O)(P(C)C)CCN1CCO,5
CC#C[C@@]1(Br)[C@@H](CO)[C@@](B(O)O)(P(C)C)CCN1CCO,6
CC#C[C@@]1(Br)[C@H](CO)[C@](B(O)O)(P(C)C)CCN1CCO,21

## C7H18BN2O3P (±1 kJ/mol)

isomer,relative enthalpy (kJ/mol)
CP(C)N1CCN[C@@H]1C[C@@H](O)B(O)O,0
CP(C)N1CCN[C@@H]1C[C@H](O)B(O)O,5

## C8H12O3 (±0.9 kJ/mol)

isomer,relative enthalpy (kJ/mol)
O=C(O)[C@@H]1CCC=C[C@H]1CO,0
O=C(O)[C@@H]1CCC=C[C@@H]1CO,6

## C7H16N2S2 (±2 kJ/mol)

isomer,relative enthalpy (kJ/mol)
CS[C@@H]1N[C@@H](CN)[C@H](C)CS1,0
CS[C@@H]1CSCNC[C@@H](N)C1,31
CS[C@@H]1CCSCC[C@H]1NN,98
NNC[C@@H]1CCCCS[C@@H]1S,102